## Enthalpies of homolysis (calculated, isolated molecules, 298.15 K, ±0.5 kcal/mol)

### NC(=O)c1nc(F)co1

| bond | radicals formed | enthalpy of homolysis (kcal/mol) |
| --- | --- | --- |
| C-N | amino radical, [NH2] + O=[C]c1nc(F)co1 | 104.0 |
| C-C | N[C]=O + Fc1co[c]n1 | 107.8 |
| C-F | NC(=O)c1n[c]co1 + fluorine atom, [F] | 129.2 |
| N-H | [NH]C(=O)c1nc(F)co1 + hydrogen atom, [H] | 116.3 |
| C-H | NC(=O)c1nc(F)[c]o1 + hydrogen atom, [H] | 123.9 |

### Brc1ccc2ccc(-c3ccccc3)nc2c1

| bond | radicals formed | enthalpy of homolysis (kcal/mol) |
| --- | --- | --- |
| C-Br | bromine atom, [Br] + [c]1ccc2ccc(-c3ccccc3)nc2c1 | 82.0 |
| C-C | Brc1ccc2cc[c]nc2c1 + phenyl radical, [c]1ccccc1 | 113.6 |
| C-H | Brc1[c]cc2ccc(-c3ccccc3)nc2c1 + hydrogen atom, [H] | 114.4 |
| C-H | Brc1c[c]c2ccc(-c3ccccc3)nc2c1 + hydrogen atom, [H] | 112.9 |
| C-H | Brc1ccc2[c]cc(-c3ccccc3)nc2c1 + hydrogen atom, [H] | 112.5 |
| C-H | Brc1ccc2c[c]c(-c3ccccc3)nc2c1 + hydrogen atom, [H] | 111.7 |
| C-H | Brc1ccc2ccc(-c3[c]cccc3)nc2c1 + hydrogen atom, [H] | 111.2 |
| C-H | Brc1ccc2ccc(-c3c[c]ccc3)nc2c1 + hydrogen atom, [H] | 112.6 |
| C-H | Brc1ccc2ccc(-c3cc[c]cc3)nc2c1 + hydrogen atom, [H] | 112.9 |
| C-H | Brc1[c]c2nc(-c3ccccc3)ccc2cc1 + hydrogen atom, [H] | 116.1 |

### C#Cc1ccc(C(F)(F)F)s1

| bond | radicals formed | enthalpy of homolysis (kcal/mol) |
| --- | --- | --- |
| C-C | [C]#C + FC(F)(F)c1cc[c]s1 | 144.0 |
| C-C | C#Cc1cc[c]s1 + F[C](F)F | 112.6 |
| C-F | C#Cc1ccc([C](F)F)s1 + fluorine atom, [F] | 115.2 |
| C-H | [C]#Cc1ccc(C(F)(F)F)s1 + hydrogen atom, [H] | 129.2 |
| C-H | C#Cc1[c]cc(C(F)(F)F)s1 + hydrogen atom, [H] | 117.3 |
| C-H | C#Cc1c[c]c(C(F)(F)F)s1 + hydrogen atom, [H] | 117.3 |

### C=COC(C=C)C=O

| bond | radicals formed | enthalpy of homolysis (kcal/mol) |
| --- | --- | --- |
| C-O | vinyl radical, [CH]=C + C=CC([O])C=O | 100.9 |
| C-O | C=C[O] + C=C[CH]C=O | 44.6 |
| C-C | C=CO[CH]C=O + vinyl radical, [CH]=C | 87.4 |
| C-C | C=C[CH]OC=C + formyl radical, [CH]=O | 65.4 |
| C-H | [CH]=COC(C=C)C=O + hydrogen atom, [H] | 112.9 |
| C-H | C=[C]OC(C=C)C=O + hydrogen atom, [H] | 110.6 |
| C-H | C=CO[C](C=C)C=O + hydrogen atom, [H] | 77.3 |
| C-H | C=[C]C(C=O)OC=C + hydrogen atom, [H] | 110.3 |
| C-H | [CH]=CC(C=O)OC=C + hydrogen atom, [H] | 112.1 |
| C-H | C=COC([C]=O)C=C + hydrogen atom, [H] | 90.0 |

### C[Si](C)(C)CS(=O)(=O)O

| bond | radicals formed | enthalpy of homolysis (kcal/mol) |
| --- | --- | --- |
| C-Si | methyl radical, [CH3] + C[Si](C)CS(=O)(=O)O | 92.9 |
| C-Si | C[Si](C)C + [CH2]S(=O)(=O)O | 97.4 |
| C-S | [CH2][Si](C)(C)C + O=[S](=O)O | 80.0 |
| O-S | C[Si](C)(C)C[S](=O)=O + hydroxyl radical, [OH] | 89.1 |
| C-H | [CH2][Si](C)(C)CS(=O)(=O)O + hydrogen atom, [H] | 101.4 |
| C-H | C[Si](C)(C)[CH]S(=O)(=O)O + hydrogen atom, [H] | 100.1 |
| O-H | C[Si](C)(C)CS([O])(=O)=O + hydrogen atom, [H] | 107.8 |

### CSNC(=S)Nc1cccs1

| bond | radicals formed | enthalpy of homolysis (kcal/mol) |
| --- | --- | --- |
| C-S | methyl radical, [CH3] + [S]NC(=S)Nc1cccs1 | 60.9 |
| N-S | C[S] + [NH]C(=S)Nc1cccs1 | 61.2 |
| C-N | CS[NH] + S=[C]Nc1cccs1 | 73.0 |
| C-N | CSN[C]=S + [NH]c1cccs1 | 71.2 |
| C-N | CSNC([NH])=S + [c]1cccs1 | 96.0 |
| C-H | [CH2]SNC(=S)Nc1cccs1 + hydrogen atom, [H] | 96.4 |
| N-H | CS[N]C(=S)Nc1cccs1 + hydrogen atom, [H] | 84.4 |
| N-H | CSNC(=S)[N]c1cccs1 + hydrogen atom, [H] | 84.3 |
| C-H | CSNC(=S)Nc1[c]ccs1 + hydrogen atom, [H] | 113.6 |
| C-H | CSNC(=S)Nc1c[c]cs1 + hydrogen atom, [H] | 115.1 |
| C-H | CSNC(=S)Nc1cc[c]s1 + hydrogen atom, [H] | 117.6 |

### CSc1cccc(NC(=O)C[N+](=O)[O-])c1

| bond | radicals formed | enthalpy of homolysis (kcal/mol) |
| --- | --- | --- |
| C-S | methyl radical, [CH3] + O=C(C[N+](=O)[O-])Nc1cccc([S])c1 | 68.6 |
| C-S | C[S] + O=C(C[N+](=O)[O-])Nc1c[c]ccc1 | 87.1 |
| C-N | CSc1c[c]ccc1 + [NH]C(=O)C[N+](=O)[O-] | 113.5 |
| C-N | CSc1cccc([NH])c1 + O=[C]C[N+](=O)[O-] | 86.9 |
| C-C | CSc1cccc(N[C]=O)c1 + [CH2][N+](=O)[O-] | 85.0 |
| C-H | [CH2]Sc1cccc(NC(=O)C[N+](=O)[O-])c1 + hydrogen atom, [H] | 94.5 |
| C-H | CSc1[c]ccc(NC(=O)C[N+](=O)[O-])c1 + hydrogen atom, [H] | 113.7 |
| C-H | CSc1c[c]cc(NC(=O)C[N+](=O)[O-])c1 + hydrogen atom, [H] | 113.0 |
| C-H | CSc1cc[c]c(NC(=O)C[N+](=O)[O-])c1 + hydrogen atom, [H] | 114.3 |
| N-H | CSc1cccc([N]C(=O)C[N+](=O)[O-])c1 + hydrogen atom, [H] | 96.7 |
| C-H | CSc1cccc(NC(=O)[CH][N+](=O)[O-])c1 + hydrogen atom, [H] | 95.2 |
| C-H | CSc1[c]c(NC(=O)C[N+](=O)[O-])ccc1 + hydrogen atom, [H] | 112.3 |
| C-N | [CH2]C(=O)Nc1cccc(SC)c1 + O=[N+][O-] | 54.4 |

### C=Cc1ccc2ccc([N+](=O)[O-])nc2c1

| bond | radicals formed | enthalpy of homolysis (kcal/mol) |
| --- | --- | --- |
| C-C | vinyl radical, [CH]=C + O=[N+]([O-])c1ccc2cc[c]cc2n1 | 117.0 |
| C-H | [CH]=Cc1ccc2ccc([N+](=O)[O-])nc2c1 + hydrogen atom, [H] | 110.9 |
| C-H | C=[C]c1ccc2ccc([N+](=O)[O-])nc2c1 + hydrogen atom, [H] | 102.6 |
| C-H | C=Cc1[c]cc2ccc([N+](=O)[O-])nc2c1 + hydrogen atom, [H] | 112.5 |
| C-H | C=Cc1c[c]c2ccc([N+](=O)[O-])nc2c1 + hydrogen atom, [H] | 113.3 |
| C-H | C=Cc1ccc2[c]cc([N+](=O)[O-])nc2c1 + hydrogen atom, [H] | 113.4 |
| C-H | C=Cc1ccc2c[c]c([N+](=O)[O-])nc2c1 + hydrogen atom, [H] | 115.4 |
| C-H | C=Cc1[c]c2nc([N+](=O)[O-])ccc2cc1 + hydrogen atom, [H] | 115.9 |
| C-N | C=Cc1ccc2cc[c]nc2c1 + O=[N+][O-] | 65.6 |